Electron affinities of radicals (calculated, gas phase, 298.15 K, from a machine-learned potential, ±0.5 kcal/mol):

radical: anion | electron affinity (kcal/mol)
COC1C[C](S)C(=O)O1: COC1C[C-](S)C(=O)O1 | 43.5
COC1CC([S])C(=O)O1: COC1CC([S-])C(=O)O1 | 63.2